**Conformers of NC[C@H](C=O)CS (computed, isolated molecules, atoms numbered as in the SMILES, hydrogens last, machine-learned potential, ±0.1 kcal/mol)**

conformer: shape | relative energy (kcal/mol)
- 1: H8-N1-C2-C3 169°; N1-C2-C3-C4 71°; C2-C3-C4-O5 -4°; C2-C3-C6-S7 -61°; C3-C6-S7-H16 76° | 0.00
- 2: H8-N1-C2-C3 163°; N1-C2-C3-C4 65°; C2-C3-C4-O5 3°; C2-C3-C6-S7 -68°; C3-C6-S7-H16 -67° | 0.50
- 3: H8-N1-C2-C3 70°; N1-C2-C3-C4 44°; C2-C3-C4-O5 -137°; C2-C3-C6-S7 58°; C3-C6-S7-H16 65° | 0.67
- 4: H8-N1-C2-C3 72°; N1-C2-C3-C4 -170°; C2-C3-C4-O5 -115°; C2-C3-C6-S7 -167°; C3-C6-S7-H16 -71° | 0.96
- 5: H8-N1-C2-C3 170°; N1-C2-C3-C4 -64°; C2-C3-C4-O5 -117°; C2-C3-C6-S7 -168°; C3-C6-S7-H16 -71° | 1.23